# Computed enthalpies of isomers of C11H16F3N3O3 (isolated molecules, 298.15 K, ±0.3 kcal/mol)

isomer	ΔH relative to the lowest isomer listed (kcal/mol)
FC(F)(F)O[C@H]1CCCCC[C@H](COc2nnno2)C1	0.0
FC(F)(F)O[C@H]1CCCCC[C@@H](COc2nnno2)C1	0.4